**Electron affinities of radicals, calculated (isolated molecules, 298.15 K, from a machine-learned potential, ±2 kJ/mol)**

{"radical": "[CH2]C(=O)Nc1ncccc1CC", "anion": "[CH2-]C(=O)Nc1ncccc1CC", "electron_affinity_kj_per_mol": 192.1}
{"radical": "[CH2]S(=O)(=O)c1ncccc1CC", "anion": "[CH2-]S(=O)(=O)c1ncccc1CC", "electron_affinity_kj_per_mol": 226.7}
{"radical": "CCc1cccnc1[N]C(C)=O", "anion": "CCc1cccnc1[N-]C(C)=O", "electron_affinity_kj_per_mol": 260.1}